Conformers (computed, gas phase, atoms numbered as in the SMILES, hydrogens last, ±0.1 kcal/mol)

COc1ccc(-c2ccnc(SC)n2)cc1

conformer: shape | relative energy (kcal/mol)
- 1: C1-O2-C3-C4 0°; C5-C6-C7-C8 -162°; N10-C11-S12-C13 1° | 0.00
- 2: C1-O2-C3-C4 0°; C5-C6-C7-C8 -17°; N10-C11-S12-C13 -1° | 0.14
- 3: C1-O2-C3-C4 -179°; C5-C6-C7-C8 -18°; N10-C11-S12-C13 -180° | 0.17
- 4: C1-O2-C3-C4 -1°; C5-C6-C7-C8 21°; N10-C11-S12-C13 179° | 0.25

CC(C)(C)c1cc(S)ccn1

- 1: C1-C2-C5-C6 1°; C6-C7-S8-H22 180° | 0.00
- 2: C1-C2-C5-C6 -119°; C6-C7-S8-H22 1° | 0.00
- 3: C1-C2-C5-C6 178°; C6-C7-S8-H22 179° | 0.95
- 4: C1-C2-C5-C6 177°; C6-C7-S8-H22 0° | 0.97

CSc1cc(Cc2ccccc2)[nH]n1

- 1: C1-S2-C3-C4 180°; C4-C5-C6-C7 -159°; C5-C6-C7-C8 -102° | 0.00
- 2: C1-S2-C3-C4 179°; C4-C5-C6-C7 163°; C5-C6-C7-C8 -88° | 0.04
- 3: C1-S2-C3-C4 178°; C4-C5-C6-C7 -146°; C5-C6-C7-C8 -117° | 0.05
- 4: C1-S2-C3-C4 -178°; C4-C5-C6-C7 -4°; C5-C6-C7-C8 -94° | 0.90